Reaction enthalpies from bond strengths, computed (gas phase, 298.15 K, bond dissociation enthalpies in kJ/mol, from a machine-learned potential, ±2 kJ/mol):

COCC(=O)Cc1ccccc1 + O -> COCO + O=CCc1ccccc1
Broken: C-C in COCC(=O)Cc1ccccc1 334.1, O-H in O 496.4
Formed: C-O in COCO 408.7, C-H in O=CCc1ccccc1 374.2
ΔH = 830.5 - 782.9 = 47.6 kJ/mol

CC(CC1CC1)OC(=O)CC(F)(F)F + O -> OCC1CC1 + CCOC(=O)CC(F)(F)F
Broken: C-C in CC(CC1CC1)OC(=O)CC(F)(F)F 365.7, O-H in O 496.4
Formed: C-O in OCC1CC1 384.6, C-H in CCOC(=O)CC(F)(F)F 411.3
ΔH = 862.1 - 795.9 = 66.2 kJ/mol